**Bond strengths of C=CCC1=CC2C=CCC1C2 (calculated, gas phase, 298.15 K, ±0.5 kcal/mol)**

bond,radicals formed,bond dissociation enthalpy (kcal/mol)
C-H,C=C[CH]C1=CC2C=CCC1C2 + [H],75.8
C-H,C=CCC1=CC2C=C[CH]C1C2 + [H],83.7
C-C,[CH]=C + [CH2]C1=CC2C=CCC1C2,84.3
C-C,[CH2]C=C + [C]1=CC2C=CCC1C2,90.7
C-H,C=CCC1=CC2C=CC[C]1C2 + [H],102.5
C-H,C=CCC1=CC2[CH]C1CC=C2 + [H],102.8
C-H,C=CCC1=C[C]2C=CCC1C2 + [H],103.9
C-H,C=[C]CC1=CC2C=CCC1C2 + [H],108.0
C-H,C=CCC1=CC2C=[C]CC1C2 + [H],108.9
C-H,C=CCC1=CC2[C]=CCC1C2 + [H],109.9
C-H,[CH]=CCC1=CC2C=CCC1C2 + [H],111.1
C-H,C=CCC1=[C]C2C=CCC1C2 + [H],113.9